**Computed conformers of C#Cn1nnnc1[C@@H](CB(O)O)[C@H](NN)NO (gas phase, atoms numbered as in the SMILES, hydrogens last, ±0.1 kcal/mol)**

conformer	shape	relative energy (kcal/mol)
1	N6-C7-C8-C9 -58°; C7-C8-C9-B10 -172°; C8-C9-B10-O11 -161°; C9-B10-O11-H22 -176°; C9-B10-O12-H23 177°	0.00
2	N6-C7-C8-C9 114°; C7-C8-C9-B10 -60°; C8-C9-B10-O11 -177°; C9-B10-O11-H22 1°; C9-B10-O12-H23 4°; hydrogen bond O12-H···N6 2.27 Å; hydrogen bond N15-H···O17 2.18 Å	2.07
3	N6-C7-C8-C9 116°; C7-C8-C9-B10 -54°; C8-C9-B10-O11 93°; C9-B10-O11-H22 -175°; C9-B10-O12-H23 176°	2.42
4	N6-C7-C8-C9 125°; C7-C8-C9-B10 -65°; C8-C9-B10-O11 152°; C9-B10-O11-H22 -3°; C9-B10-O12-H23 -180°	2.74
5	N6-C7-C8-C9 -50°; C7-C8-C9-B10 -60°; C8-C9-B10-O11 174°; C9-B10-O11-H22 -180°; C9-B10-O12-H23 179°	4.57